Calculated positions (Å) and forces (kcal/mol/Å, ±0.2), distorted molecules. Atoms in the order of the SMILES, hydrogens last

**N[C@@H]1CC[C@H]1F**

Energy above the relaxed shape: 134.4 kcal/mol

atom x y z Fx Fy Fz
N1 -0.511 -0.428 -1.787 -99.7 -121.2 -234.5
C2 -0.307 0.158 -0.663 85.5 194.0 -78.6
C3 1.275 0.277 0.057 -73.2 -189.9 -107.9
C4 0.507 0.450 1.145 -84.0 -137.7 215.6
C5 -0.826 -0.237 0.496 3.1 29.0 200.7
F6 -1.991 0.334 0.995 -7.2 -2.2 -15.2
H7 -0.321 -1.418 -2.033 21.2 19.0 33.7
H8 -1.547 -0.487 -2.276 67.6 31.9 46.6
H9 -0.552 1.374 -0.920 11.1 -66.5 31.9
H10 1.921 0.903 -0.227 111.7 111.2 -58.0
H11 1.649 -0.856 -0.121 -12.6 60.7 15.8
H12 0.164 1.274 1.646 -1.5 60.7 12.8
H13 0.902 -0.390 2.301 -20.7 56.7 -66.4
H14 -0.875 -1.253 0.693 -1.3 -45.6 3.4

Bond to hydrogen, length, relaxed length, force on H away from its neighbour:
N1–H7 1.038 1.011 -22.2
N1–H8 1.147 1.011 -82.6
C2–H9 1.267 1.091 -72.5
C3–H10 0.943 1.085 167.7
C3–H11 1.206 1.090 -63.2
C4–H12 1.024 1.088 55.6
C4–H13 1.483 1.085 -89.4
C5–H14 1.036 1.092 45.4

**CC[C@@H](C=O)c1ccc(N)cc1**

Energy above the relaxed shape: 8.8 kcal/mol

atom x y z Fx Fy Fz
C1 1.658 0.675 2.214 0.2 -0.2 0.3
C2 0.722 -0.520 2.310 0.1 -0.3 -0.7
C3 0.624 -1.286 0.994 1.0 0.2 -0.5
C4 -0.213 -2.539 1.126 0.1 -0.4 -0.3
O5 -0.834 -2.849 2.113 -0.1 0.2 0.2
C6 0.053 -0.463 -0.140 6.4 -5.8 6.6
C7 0.812 -0.125 -1.257 0.4 0.0 -0.2
C8 0.283 0.648 -2.283 7.8 0.7 -6.2
C9 -1.033 1.103 -2.216 44.5 3.2 -34.0
N10 -1.591 1.830 -3.271 -3.8 -1.9 4.7
C11 -1.702 0.729 -1.110 -146.3 50.4 5.1
C12 -1.266 -0.009 -0.084 37.1 -30.8 30.2
H13 1.718 1.199 3.167 0.1 0.0 0.1
H14 2.666 0.360 1.942 0.0 0.0 -0.1
H15 1.315 1.382 1.460 0.0 0.2 -0.3
H16 1.058 -1.207 3.088 0.0 0.0 0.3
H17 -0.277 -0.196 2.603 -0.3 0.1 0.3
H18 1.623 -1.618 0.687 0.0 -0.2 0.3
H19 -0.247 -3.170 0.219 0.1 0.1 0.0
H20 1.839 -0.463 -1.325 -0.3 0.1 0.0
H21 0.895 0.899 -3.141 1.2 -0.5 0.0
H22 -0.920 2.334 -3.826 0.4 -0.5 1.1
H23 -2.362 2.418 -3.005 -0.8 0.1 0.5
H24 -2.832 1.098 -1.042 54.3 -17.3 -3.8
H25 -1.884 -0.262 0.768 -2.0 2.7 -3.6

Bond to hydrogen, length, relaxed length, force on H away from its neighbour:
C1–H13 1.089 1.089 0.1
C1–H14 1.091 1.091 0.0
C1–H15 1.089 1.089 0.3
C2–H16 1.091 1.091 0.2
C2–H17 1.090 1.090 0.4
C3–H18 1.097 1.097 0.0
C4–H19 1.105 1.105 -0.1
C7–H20 1.083 1.083 -0.3
C8–H21 1.083 1.083 0.6
N10–H22 1.006 1.006 -0.6
N10–H23 1.005 1.005 0.8
C11–H24 1.191 1.082 -57.1
C12–H25 1.083 1.083 -2.3

**C=C(/C=C/C(F)(F)F)[N+](=O)[O-]**

Energy above the relaxed shape: 2.9 kcal/mol

atom x y z Fx Fy Fz
C1 0.022 2.058 0.560 -6.6 41.4 21.9
C2 0.534 1.116 -0.178 33.8 -5.5 -32.4
C3 0.003 -0.197 -0.448 -7.6 -16.1 32.6
C4 -0.623 -0.889 0.520 8.2 5.7 -21.9
C5 -1.199 -2.227 0.254 -5.9 6.3 -6.6
F6 -0.691 -3.133 1.061 15.4 -17.7 11.7
F7 -2.504 -2.221 0.493 -21.4 3.0 1.6
F8 -1.037 -2.636 -1.000 5.0 -2.3 -5.7
N9 1.832 1.426 -0.903 -15.7 19.8 18.1
O10 2.294 0.516 -1.552 9.8 -6.7 -9.0
O11 2.311 2.554 -0.782 -6.3 -19.2 -2.8
H12 0.512 3.026 0.686 -2.1 -11.2 -2.9
H13 -0.919 1.911 1.046 -7.9 -2.9 4.0
H14 0.190 -0.667 -1.382 0.4 -1.7 -14.3
H15 -0.761 -0.561 1.531 1.0 7.1 5.8

Bond to hydrogen, length, relaxed length, force on H away from its neighbour:
C1–H12 1.092 1.077 -11.2
C1–H13 1.069 1.078 9.2
C3–H14 1.062 1.080 13.4
C4–H15 1.072 1.081 7.5

**COC(CCl)(OC)c1ccc([N+](=O)[O-])cc1**

Energy above the relaxed shape: 44.5 kcal/mol

atom x y z Fx Fy Fz
C1 -1.650 1.558 -2.611 -91.3 -114.7 60.5
O2 -0.928 0.570 -1.803 -4.9 32.6 12.1
C3 -0.497 1.084 -0.507 14.2 -86.8 -37.7
C4 0.309 2.330 -0.635 35.9 -1.7 19.5
Cl5 1.732 2.124 -1.711 -12.3 2.6 5.6
O6 -1.546 1.419 0.278 -26.6 30.7 30.0
C7 -2.550 0.478 0.527 19.9 -90.0 -5.8
C8 0.304 -0.153 0.101 -49.2 114.6 46.2
C9 0.511 -0.007 1.525 47.0 -107.0 -87.7
C10 1.293 -1.039 2.074 -23.1 79.1 73.7
C11 1.765 -2.054 1.342 28.3 -22.3 -35.6
N12 2.680 -3.066 1.914 -62.4 51.0 117.2
O13 2.903 -3.990 1.233 41.3 -60.2 -33.5
O14 2.853 -2.984 3.204 7.7 -4.0 -79.1
C15 1.508 -2.138 -0.005 18.6 -17.0 -57.0
C16 0.771 -1.123 -0.680 34.9 -64.6 23.7
H17 -1.024 2.194 -2.991 80.1 87.3 -50.3
H18 -2.450 2.032 -1.991 14.3 -5.0 -13.4
H19 -2.118 0.931 -3.405 6.7 16.2 13.2
H20 0.700 2.644 0.347 -5.1 -5.2 -10.4
H21 -0.332 3.084 -0.997 -10.6 23.7 -14.3
H22 -3.351 0.855 1.129 5.1 12.7 15.2
H23 -2.121 -0.585 0.953 -19.9 63.3 -12.1
H24 -3.017 0.141 -0.393 0.1 4.1 -9.8
H25 0.111 0.756 2.055 -23.8 49.7 35.2
H26 1.571 -0.905 3.135 -2.9 -13.4 -15.5
H27 2.023 -2.938 -0.620 -20.6 22.3 22.6
H28 0.593 -1.174 -1.725 -1.6 2.0 -12.1

Bond to hydrogen, length, relaxed length, force on H away from its neighbour:
C1–H17 0.970 1.090 128.6
C1–H18 1.118 1.090 -19.8
C1–H19 1.115 1.085 -21.3
C4–H20 1.103 1.085 -12.6
C4–H21 1.054 1.086 28.3
C7–H22 1.071 1.086 9.2
C7–H23 1.223 1.091 -66.2
C7–H24 1.085 1.089 7.0
C9–H25 1.011 1.081 65.3
C10–H26 1.105 1.079 -17.2
C15–H27 1.133 1.079 -37.4
C16–H28 1.061 1.079 12.1

**C[C@@H](O)/C=C/C(=O)c1ccc(Cl)cc1**

Energy above the relaxed shape: 190.7 kcal/mol

atom x y z Fx Fy Fz
C1 -1.658 3.766 -0.576 -201.3 -78.6 241.0
C2 -0.755 3.147 0.510 45.6 163.8 11.6
O3 -1.470 2.876 1.723 -125.4 45.5 -167.8
C4 0.289 2.314 -0.150 -196.6 -203.0 239.5
C5 0.220 0.874 0.313 -26.2 129.7 -12.3
C6 1.107 -0.028 -0.285 139.9 5.1 -122.0
O7 2.139 0.388 -1.121 -107.5 -25.3 93.0
C8 1.004 -1.500 -0.246 -265.6 165.9 93.7
C9 1.941 -2.219 -0.568 -68.6 -272.5 37.6
C10 1.816 -3.653 -0.398 -116.0 -13.8 22.0
C11 0.542 -4.280 0.066 31.9 72.0 -26.5
Cl12 0.289 -6.000 0.064 6.5 13.9 2.5
C13 -0.565 -3.404 0.327 88.9 87.4 -25.8
C14 -0.397 -1.949 0.189 99.1 -100.3 -18.6
H15 -1.250 4.017 -1.339 125.9 79.2 -205.5
H16 -2.290 2.868 -0.864 1.6 26.8 2.9
H17 -2.463 4.666 -0.148 59.4 -62.1 -26.1
H18 -0.187 4.219 0.910 -11.4 -59.6 -29.9
H19 -0.912 2.533 2.259 133.3 -82.0 134.6
H20 0.934 2.506 -0.769 150.6 64.2 -152.5
H21 -0.597 0.595 1.049 30.8 7.2 -24.5
H22 2.785 -2.077 -0.823 245.8 79.7 -82.0
H23 2.420 -4.363 -0.852 42.2 -18.6 -9.8
H24 -1.462 -3.720 0.646 -69.0 -34.3 21.6
H25 -1.176 -1.261 0.370 -14.0 10.0 3.5

Bond to hydrogen, length, relaxed length, force on H away from its neighbour:
C1–H15 0.901 1.089 253.1
C1–H16 1.135 1.088 -22.8
C1–H17 1.281 1.088 -89.7
C2–H18 1.277 1.096 -64.4
O3–H19 0.846 0.960 206.4
C4–H20 0.914 1.086 223.0
C5–H21 1.134 1.081 -39.8
C9–H22 0.893 1.080 268.4
C10–H23 1.037 1.080 41.6
C13–H24 1.003 1.079 79.4
C14–H25 1.055 1.080 17.5

**CC(C)C/C(O)=C\P(C)C**

Energy above the relaxed shape: 14.5 kcal/mol

atom x y z Fx Fy Fz
C1 -0.739 -0.008 3.427 -76.0 -0.5 -57.0
C2 -0.101 -0.603 2.192 42.7 -27.9 19.5
C3 1.207 0.146 1.839 -38.8 36.2 57.5
C4 -1.034 -0.657 1.033 -4.2 56.7 -30.2
C5 -0.466 -1.264 -0.184 5.5 -23.9 -19.6
O6 -0.331 -2.613 0.029 26.3 -23.4 -44.5
C7 -0.142 -0.704 -1.368 3.6 -5.0 4.7
P8 -0.280 1.053 -1.714 7.2 1.6 15.9
C9 -0.907 0.974 -3.396 -23.9 38.8 -30.2
C10 1.486 1.406 -2.081 -30.2 53.1 -9.3
H11 -1.054 1.025 3.204 4.6 -4.5 4.7
H12 -0.170 -0.032 4.266 44.9 -0.5 53.1
H13 -1.686 -0.560 3.659 15.7 9.0 -3.3
H14 0.196 -1.664 2.417 -5.3 18.5 -1.1
H15 1.862 0.167 2.725 -4.5 -1.2 -7.4
H16 1.706 -0.307 1.069 28.9 -23.2 -46.9
H17 0.973 1.207 1.596 3.9 -15.2 -1.0
H18 -1.294 0.387 0.738 1.3 -11.2 7.5
H19 -1.956 -1.136 1.242 -19.7 -16.0 10.8
H20 0.086 -3.030 -0.801 -22.7 22.6 43.8
H21 0.301 -1.340 -2.161 -7.1 4.2 10.9
H22 -0.333 0.361 -4.092 -1.8 -3.9 2.5
H23 -1.978 0.694 -3.385 13.9 -4.4 -0.6
H24 -0.927 2.034 -3.826 4.7 -28.8 12.7
H25 1.882 0.726 -2.762 16.3 -28.2 -28.8
H26 1.557 2.442 -2.518 -1.4 -21.7 8.1
H27 2.056 1.400 -1.199 16.0 -1.1 28.3

Bond to hydrogen, length, relaxed length, force on H away from its neighbour:
C1–H11 1.103 1.092 -6.5
C1–H12 1.014 1.090 69.1
C1–H13 1.120 1.090 -18.4
C2–H14 1.125 1.093 -19.1
C3–H15 1.102 1.091 -8.6
C3–H16 1.023 1.090 59.7
C3–H17 1.113 1.092 -15.1
C4–H18 1.116 1.090 -12.8
C4–H19 1.060 1.093 26.5
O6–H20 1.018 0.962 -54.3
C7–H21 1.109 1.091 -13.0
C9–H22 1.091 1.091 -0.4
C9–H23 1.107 1.089 -12.3
C9–H24 1.144 1.090 -31.5
C10–H25 1.041 1.092 43.5
C10–H26 1.127 1.090 -23.2
C10–H27 1.050 1.088 32.5

**N=C/C=C/CC(=O)O**

Energy above the relaxed shape: 7.6 kcal/mol

atom x y z Fx Fy Fz
N1 0.963 -1.529 3.139 3.5 -44.6 67.0
C2 1.010 -0.630 2.306 -1.7 60.5 -86.8
C3 0.357 -0.832 0.997 6.7 12.0 -1.6
C4 0.420 0.076 0.022 -14.3 -7.7 -22.0
C5 -0.221 -0.071 -1.351 -33.4 -31.6 56.0
C6 -1.008 1.108 -1.748 -38.1 38.6 -6.2
O7 -1.028 2.198 -1.201 4.2 -31.0 -17.2
O8 -1.796 0.834 -2.857 14.0 17.6 18.9
H9 1.456 -1.208 3.966 1.8 -8.3 7.7
H10 1.541 0.346 2.369 -5.8 -11.7 8.8
H11 -0.161 -1.758 0.845 -5.2 -9.0 1.6
H12 0.927 1.001 0.145 10.4 14.9 8.6
H13 0.489 -0.192 -2.090 40.2 -9.4 -36.9
H14 -0.870 -0.989 -1.381 12.1 21.0 -1.3
H15 -2.241 1.678 -3.068 5.5 -11.4 3.5

Bond to hydrogen, length, relaxed length, force on H away from its neighbour:
N1–H9 1.015 1.018 4.5
C2–H10 1.113 1.093 -12.5
C3–H11 1.072 1.082 10.1
C4–H12 1.062 1.083 18.9
C5–H13 1.032 1.094 55.2
C5–H14 1.125 1.090 -24.1
O8–H15 0.977 0.966 -13.1

**CC[C@@](N)(O)C[C@H]1CO1**

Energy above the relaxed shape: 240.2 kcal/mol

atom x y z Fx Fy Fz
C1 -1.297 1.421 1.552 167.8 -169.8 208.2
C2 0.265 1.435 1.137 -161.4 -392.4 -67.6
C3 0.332 0.832 -0.373 -92.8 79.9 -10.7
N4 -0.401 1.873 -1.545 -221.4 76.0 405.4
O5 1.521 0.787 -0.911 148.8 -102.5 28.3
C6 -0.353 -0.440 -0.614 34.9 -75.4 -66.8
C7 0.150 -1.528 0.275 26.2 -104.7 -22.8
C8 0.588 -3.065 -0.368 25.8 235.1 -53.7
O9 1.606 -2.039 0.135 -69.0 7.9 5.7
H10 -1.735 1.872 0.885 -120.2 124.7 -137.5
H11 -1.090 1.742 2.692 -43.1 -1.7 -59.9
H12 -1.682 0.285 1.592 18.5 59.9 -0.8
H13 0.510 2.267 1.151 120.5 309.0 17.1
H14 0.716 0.543 1.669 8.0 45.6 2.1
H15 -0.209 1.404 -2.145 141.0 -259.5 -394.3
H16 0.004 2.560 -1.177 102.3 171.9 36.9
H17 2.061 -0.280 -0.464 -50.2 96.3 -43.5
H18 -0.131 -0.826 -1.728 8.8 27.1 47.3
H19 -1.384 -0.508 -0.775 -44.0 11.7 24.8
H20 -0.323 -1.553 1.294 27.0 -7.0 -18.7
H21 0.700 -3.149 -1.435 -10.3 -7.8 1.0
H22 0.468 -3.735 0.289 -17.4 -124.5 99.7

Bond to hydrogen, length, relaxed length, force on H away from its neighbour:
C1–H10 0.917 1.087 218.9
C1–H11 1.202 1.089 -64.7
C1–H12 1.200 1.089 -62.7
C2–H13 0.867 1.092 330.7
C2–H14 1.132 1.092 -31.7
N4–H15 0.785 1.012 490.7
N4–H16 0.878 1.013 197.1
O5–H17 1.277 0.964 -116.9
C6–H18 1.200 1.091 -51.0
C6–H19 1.046 1.090 38.8
C7–H20 1.124 1.084 -28.2
C8–H21 1.076 1.083 -1.5
C8–H22 0.946 1.082 159.6